# Conformers, calculated (gas phase, atoms numbered as in the SMILES, hydrogens last, ±0.4 kJ/mol)

## CC(=O)N[C@@H]1CC[C@H]2C[C@@H](C(F)(F)F)NC[C@@H]2C1

{"conformer": "1", "shape": "C1-C2-N4-C5 -176°; C2-N4-C5-C6 -160°; C9-C10-C11-F12 177°; N4 on C5 equatorial; C9 on C8 equatorial; C16 on C17 equatorial; C7 on C8 equatorial; C11 on C10 equatorial; C18 on C17 equatorial", "relative_energy_kj_per_mol": 0.00}
{"conformer": "2", "shape": "C1-C2-N4-C5 -177°; C2-N4-C5-C6 -158°; C9-C10-C11-F12 68°; N4 on C5 equatorial; C9 on C8 equatorial; C16 on C17 equatorial; C7 on C8 equatorial; C11 on C10 equatorial; C18 on C17 equatorial", "relative_energy_kj_per_mol": 3.35}
{"conformer": "3", "shape": "C1-C2-N4-C5 176°; C2-N4-C5-C6 -79°; C9-C10-C11-F12 -52°; N4 on C5 equatorial; C9 on C8 equatorial; C16 on C17 equatorial; C7 on C8 equatorial; C11 on C10 equatorial; C18 on C17 equatorial", "relative_energy_kj_per_mol": 4.15}
{"conformer": "4", "shape": "C1-C2-N4-C5 179°; C2-N4-C5-C6 64°; C9-C10-C11-F12 177°; N4 on C5 equatorial; C9 on C8 equatorial; C16 on C17 equatorial; C7 on C8 equatorial; C11 on C10 equatorial; C18 on C17 equatorial", "relative_energy_kj_per_mol": 5.65}
{"conformer": "5", "shape": "C1-C2-N4-C5 -177°; C2-N4-C5-C6 62°; C9-C10-C11-F12 67°; N4 on C5 equatorial; C9 on C8 equatorial; C16 on C17 equatorial; C7 on C8 equatorial; C11 on C10 equatorial; C18 on C17 equatorial", "relative_energy_kj_per_mol": 9.78}

## CC(=O)N[C@@H]1CC[C@@H]2C[C@@]2(S)[C@@H]1C=O

{"conformer": "1", "shape": "C1-C2-N4-C5 -179°; C2-N4-C5-C6 -119°; C9-C10-S11-H27 99°; C10-C12-C13-O14 12°", "relative_energy_kj_per_mol": 0.00}
{"conformer": "2", "shape": "C1-C2-N4-C5 178°; C2-N4-C5-C6 -81°; C9-C10-S11-H27 65°; C10-C12-C13-O14 -127°; hydrogen bond N4-H···O14 1.97 Å", "relative_energy_kj_per_mol": 8.48}
{"conformer": "3", "shape": "C1-C2-N4-C5 -178°; C2-N4-C5-C6 23°; C9-C10-S11-H27 -124°; C10-C12-C13-O14 -149°; hydrogen bond N4-H···O14 2.17 Å", "relative_energy_kj_per_mol": 13.28}
{"conformer": "4", "shape": "C1-C2-N4-C5 -173°; C2-N4-C5-C6 -159°; C9-C10-S11-H27 -162°; C10-C12-C13-O14 -95°", "relative_energy_kj_per_mol": 14.43}

## CC(=O)N[C@@H]1CC[C@@H]2C[C@@]2(S)[C@H]1C=O

{"conformer": "1", "shape": "C1-C2-N4-C5 -178°; C2-N4-C5-C6 67°; C9-C10-S11-H27 -165°; C10-C12-C13-O14 108°", "relative_energy_kj_per_mol": 0.00}
{"conformer": "2", "shape": "C1-C2-N4-C5 179°; C2-N4-C5-C6 68°; C9-C10-S11-H27 -165°; C10-C12-C13-O14 107°", "relative_energy_kj_per_mol": 0.09}
{"conformer": "3", "shape": "C1-C2-N4-C5 -176°; C2-N4-C5-C6 -150°; C9-C10-S11-H27 69°; C10-C12-C13-O14 -2°", "relative_energy_kj_per_mol": 12.26}
{"conformer": "4", "shape": "C1-C2-N4-C5 -180°; C2-N4-C5-C6 67°; C9-C10-S11-H27 -165°; C10-C12-C13-O14 -2°", "relative_energy_kj_per_mol": 14.18}

## CC(=O)N[C@@H]1CC[C@H]2C[C@@]2(S)[C@@H]1C=O

{"conformer": "1", "shape": "C1-C2-N4-C5 179°; C2-N4-C5-C6 -79°; C9-C10-S11-H27 75°; C10-C12-C13-O14 159°; hydrogen bond N4-H···O14 2.15 Å", "relative_energy_kj_per_mol": 0.00}
{"conformer": "2", "shape": "C1-C2-N4-C5 -178°; C2-N4-C5-C6 -81°; C9-C10-S11-H27 -136°; C10-C12-C13-O14 160°; hydrogen bond N4-H···O14 2.14 Å", "relative_energy_kj_per_mol": 3.34}
{"conformer": "3", "shape": "C1-C2-N4-C5 -177°; C2-N4-C5-C6 -137°; C9-C10-S11-H27 -140°; C10-C12-C13-O14 -121°; hydrogen bond N4-H···O14 2.25 Å", "relative_energy_kj_per_mol": 4.74}
{"conformer": "4", "shape": "C1-C2-N4-C5 -172°; C2-N4-C5-C6 -151°; C9-C10-S11-H27 78°; C10-C12-C13-O14 159°", "relative_energy_kj_per_mol": 5.68}
{"conformer": "5", "shape": "C1-C2-N4-C5 -174°; C2-N4-C5-C6 -131°; C9-C10-S11-H27 91°; C10-C12-C13-O14 14°", "relative_energy_kj_per_mol": 8.05}